## Conformers (computed, isolated molecules, atoms numbered as in the SMILES, hydrogens last, ±0.4 kJ/mol)

### C[C@H]1CC[C@H]([C@@H](O)S(N)(=O)=O)S[C@H]1C(=O)O

conformer	shape	relative energy (kJ/mol)
1	C4-C5-C6-O7 64°; C5-C6-O7-H27 164°; C5-C6-S8-N9 -39°; C6-S8-N9-H28 -124°; S12-C13-C14-O15 79°; C1 on C2 equatorial; C6 on C5 equatorial; C14 on C13 axial; hydrogen bond O7-H···O11 2.16 Å	0.0
2	C4-C5-C6-O7 173°; C5-C6-O7-H27 -176°; C5-C6-S8-N9 -63°; C6-S8-N9-H28 -62°; S12-C13-C14-O15 80°; C1 on C2 equatorial; C6 on C5 equatorial; C14 on C13 axial	1.5
3	C4-C5-C6-O7 -55°; C5-C6-O7-H27 67°; C5-C6-S8-N9 163°; C6-S8-N9-H28 109°; S12-C13-C14-O15 82°; C1 on C2 equatorial; C6 on C5 equatorial; C14 on C13 axial	3.1
4	C4-C5-C6-O7 -40°; C5-C6-O7-H27 177°; C5-C6-S8-N9 73°; C6-S8-N9-H28 110°; S12-C13-C14-O15 78°; C1 on C2 equatorial; C6 on C5 equatorial; C14 on C13 axial	4.5
5	C4-C5-C6-O7 170°; C5-C6-O7-H27 -175°; C5-C6-S8-N9 -65°; C6-S8-N9-H28 -62°; S12-C13-C14-O15 -114°; C1 on C2 equatorial; C6 on C5 equatorial; C14 on C13 axial	7.1

### C[C@H]1CC[C@@H]([C@H](O)S(N)(=O)=O)S[C@H]1C(=O)O

conformer	shape	relative energy (kJ/mol)
1	C4-C5-C6-O7 -64°; C5-C6-O7-H27 -178°; C5-C6-S8-N9 157°; C6-S8-N9-H28 122°; S12-C13-C14-O15 96°; C1 on C2 equatorial; C6 on C5 axial; C14 on C13 axial	0.0
2	C4-C5-C6-O7 -53°; C5-C6-O7-H27 -168°; C5-C6-S8-N9 -84°; C6-S8-N9-H28 100°; S12-C13-C14-O15 7°; C1 on C2 axial; C6 on C5 equatorial; C14 on C13 equatorial; hydrogen bond O7-H···O10 2.23 Å	4.0
3	C4-C5-C6-O7 -65°; C5-C6-O7-H27 -164°; C5-C6-S8-N9 38°; C6-S8-N9-H28 -100°; S12-C13-C14-O15 149°; C1 on C2 axial; C6 on C5 equatorial; C14 on C13 equatorial; hydrogen bond O7-H···O11 2.16 Å	8.6
4	C4-C5-C6-O7 42°; C5-C6-O7-H27 174°; C5-C6-S8-N9 177°; C6-S8-N9-H28 110°; S12-C13-C14-O15 7°; C1 on C2 axial; C6 on C5 equatorial; C14 on C13 equatorial	10.7
5	C4-C5-C6-O7 32°; C5-C6-O7-H27 177°; C5-C6-S8-N9 56°; C6-S8-N9-H28 -126°; S12-C13-C14-O15 -176°; C1 on C2 axial; C6 on C5 equatorial; C14 on C13 equatorial	15.1

### COC(=O)[C@H]1CCC(=O)[C@@H](F)C1

conformer	shape	relative energy (kJ/mol)
1	C1-O2-C3-O4 -4°; O2-C3-C5-C6 -177°	0.0
2	C1-O2-C3-O4 -1°; O2-C3-C5-C6 166°	3.6
3	C1-O2-C3-O4 2°; O2-C3-C5-C6 3°	4.9
4	C1-O2-C3-O4 0°; O2-C3-C5-C6 -61°	6.3

### CC(C)/C=C\C(=O)OCB(O)O

conformer	shape	relative energy (kJ/mol)
1	C1-C2-C4-C5 143°; C4-C5-C6-O7 8°; C5-C6-O8-C9 176°; C6-O8-C9-B10 73°; O8-C9-B10-O11 128°; hydrogen bond O12-H···O7 1.88 Å	0.0
2	C1-C2-C4-C5 -94°; C4-C5-C6-O7 10°; C5-C6-O8-C9 -179°; C6-O8-C9-B10 -73°; O8-C9-B10-O11 167°	5.7
3	C1-C2-C4-C5 -95°; C4-C5-C6-O7 7°; C5-C6-O8-C9 -179°; C6-O8-C9-B10 -50°; O8-C9-B10-O11 142°	9.5
4	C1-C2-C4-C5 142°; C4-C5-C6-O7 8°; C5-C6-O8-C9 176°; C6-O8-C9-B10 76°; O8-C9-B10-O11 124°; hydrogen bond O12-H···O7 1.91 Å	13.1